Calculated proton affinities (isolated molecules, 298.15 K, from a machine-learned potential, ±0.5 kcal/mol)

COC(=O)C=CC(N)=O

ion formed: atom, proton affinity (kcal/mol)
- COC(=O)C=CC(N)=[OH+]: O, 211.3

CCC(O)C=CC=O

- CCC(O)C=CC=[OH+]: O, 207.1

N=C(CS)OCB(O)O

- [NH2+]=C(CS)OCB(O)O: N, 225.4
- N=C(C[SH2+])OCB(O)O: S, 193.1
- N=C(CS)[OH+]CB(O)O: O, 192.5

CC(=O)c1nsc(S)n1

- CC(=O)c1nsc(S)[nH+]1: N, 211.1
- CC(=O)c1nc(S)s[nH+]1: N, 206.1
- CC(=[OH+])c1nsc(S)n1: O, 202.8
- CC(=O)c1nsc([SH2+])n1: S, 168.2

CC1=CC(=O)OC1=O

- CC1=CC(=[OH+])OC1=O: O, 187.4
- CC1=CC(=O)OC1=[OH+]: O, 186.1

O=C(O)C(Cl)CO

- OCC(Cl)C(O)=[OH+]: O, 194.2

CCc1cc(O)no1

- CCc1cc(O)[nH+]o1: N, 210.6
- CCc1cc([OH2+])no1: O, 165.8

C=CCSCBr

- C=CC[SH+]CBr: S, 193.0

CC(=O)NC(C)CCl

- CC(=[OH+])NC(C)CCl: O, 213.2

c1ncc2ccsc2n1

- c1nc2sccc2c[nH+]1: N, 219.0
- c1ncc2ccsc2[nH+]1: N, 213.9

N#CCC(N)C[N+](=O)[O-]

- N#CCC([NH3+])C[N+](=O)[O-]: N, 206.0
- [NH+]#CCC(N)C[N+](=O)[O-]: N, 191.9